Computed conformers of C[S@@](=O)[N@@]1C[C@@H]1C(=O)O (gas phase, atoms numbered as in the SMILES, hydrogens last, ±0.4 kJ/mol)

| conformer | shape | relative energy (kJ/mol) |
| --- | --- | --- |
| 1 | C1-S2-N4-C5 -152°; C5-C6-C7-O8 -16°; C6-C7-O9-H16 -179° | 0.0 |
| 2 | C1-S2-N4-C5 -150°; C5-C6-C7-O8 162°; C6-C7-O9-H16 -178° | 0.6 |
| 3 | C1-S2-N4-C5 -151°; C5-C6-C7-O8 120°; C6-C7-O9-H16 -7° | 3.5 |
| 4 | C1-S2-N4-C5 97°; C5-C6-C7-O8 113°; C6-C7-O9-H16 -8° | 19.3 |